# Proton affinities of OCc1noc(Br)n1, computed (isolated molecules, 298.15 K, machine-learned potential, ±0.5 kcal/mol)

ion formed	atom	proton affinity (kcal/mol)
OCc1noc(Br)[nH+]1	N	201.8
OCc1nc(Br)o[nH+]1	N	198.3
[OH2+]Cc1noc(Br)n1	O	182.1